**Computed electron affinities of radicals (gas phase, 298.15 K, ±0.5 kcal/mol)**

| radical | anion | electron affinity (kcal/mol) |
| --- | --- | --- |
| [CH2]S(=O)(=O)CCCl | [CH2-]S(=O)(=O)CCCl | 59.4 |
| [O]COC1CCCC1 | [O-]COC1CCCC1 | 53.3 |
| [CH2]C(=O)OC(Cl)CO | [CH2-]C(=O)OC(Cl)CO | 58.6 |
| CC(=O)OC(Cl)C[O] | CC(=O)OC(Cl)C[O-] | 57.9 |
| [N-]=[N+]=NC=CC([O])=O | [N-]=[N+]=NC=CC(=O)[O-] | 85.2 |
| COC(C)([O])CCO | COC(C)([O-])CCO | 68.3 |
| [C]#Cc1nc(C=C)cs1 | [C-]#Cc1nc(C=C)cs1 | 83.9 |
| C=CB[CH]S(C)=O | C=CB[CH-]S(C)=O | 64.8 |